# Bond strengths, computed (isolated molecules, 298.15 K, ±0.6 kcal/mol)

## CSc1ccc2ccc(C3CC3)cc2n1

{"bond": "C-S", "radicals_formed": "methyl radical, [CH3] + [S]c1ccc2ccc(C3CC3)cc2n1", "bond_dissociation_enthalpy_kcal_per_mol": 74.9}
{"bond": "C-S", "radicals_formed": "C[S] + [c]1ccc2ccc(C3CC3)cc2n1", "bond_dissociation_enthalpy_kcal_per_mol": 84.5}
{"bond": "C-H", "radicals_formed": "[CH2]Sc1ccc2ccc(C3CC3)cc2n1 + hydrogen atom, [H]", "bond_dissociation_enthalpy_kcal_per_mol": 94.7}
{"bond": "C-H", "radicals_formed": "CSc1ccc2ccc([C]3CC3)cc2n1 + hydrogen atom, [H]", "bond_dissociation_enthalpy_kcal_per_mol": 97.1}
{"bond": "C-H", "radicals_formed": "CSc1ccc2ccc(C3[CH]C3)cc2n1 + hydrogen atom, [H]", "bond_dissociation_enthalpy_kcal_per_mol": 108.2}
{"bond": "C-H", "radicals_formed": "CSc1c[c]c2ccc(C3CC3)cc2n1 + hydrogen atom, [H]", "bond_dissociation_enthalpy_kcal_per_mol": 112.4}
{"bond": "C-H", "radicals_formed": "CSc1ccc2c[c]c(C3CC3)cc2n1 + hydrogen atom, [H]", "bond_dissociation_enthalpy_kcal_per_mol": 112.4}
{"bond": "C-H", "radicals_formed": "CSc1ccc2[c]cc(C3CC3)cc2n1 + hydrogen atom, [H]", "bond_dissociation_enthalpy_kcal_per_mol": 112.7}
{"bond": "C-C", "radicals_formed": "CSc1ccc2cc[c]cc2n1 + [CH]1CC1", "bond_dissociation_enthalpy_kcal_per_mol": 113.0}
{"bond": "C-H", "radicals_formed": "CSc1[c]cc2ccc(C3CC3)cc2n1 + hydrogen atom, [H]", "bond_dissociation_enthalpy_kcal_per_mol": 113.6}
{"bond": "C-H", "radicals_formed": "CSc1ccc2ccc(C3CC3)[c]c2n1 + hydrogen atom, [H]", "bond_dissociation_enthalpy_kcal_per_mol": 114.5}

## CSc1ccc2ccc(C3CC3)nc2c1

{"bond": "C-S", "radicals_formed": "methyl radical, [CH3] + [S]c1ccc2ccc(C3CC3)nc2c1", "bond_dissociation_enthalpy_kcal_per_mol": 68.4}
{"bond": "C-S", "radicals_formed": "C[S] + [c]1ccc2ccc(C3CC3)nc2c1", "bond_dissociation_enthalpy_kcal_per_mol": 87.4}
{"bond": "C-H", "radicals_formed": "[CH2]Sc1ccc2ccc(C3CC3)nc2c1 + hydrogen atom, [H]", "bond_dissociation_enthalpy_kcal_per_mol": 95.0}
{"bond": "C-H", "radicals_formed": "CSc1ccc2ccc([C]3CC3)nc2c1 + hydrogen atom, [H]", "bond_dissociation_enthalpy_kcal_per_mol": 100.8}
{"bond": "C-C", "radicals_formed": "CSc1ccc2cc[c]nc2c1 + [CH]1CC1", "bond_dissociation_enthalpy_kcal_per_mol": 110.1}
{"bond": "C-H", "radicals_formed": "CSc1ccc2ccc(C3[CH]C3)nc2c1 + hydrogen atom, [H]", "bond_dissociation_enthalpy_kcal_per_mol": 110.3}
{"bond": "C-H", "radicals_formed": "CSc1ccc2[c]cc(C3CC3)nc2c1 + hydrogen atom, [H]", "bond_dissociation_enthalpy_kcal_per_mol": 112.3}
{"bond": "C-H", "radicals_formed": "CSc1c[c]c2ccc(C3CC3)nc2c1 + hydrogen atom, [H]", "bond_dissociation_enthalpy_kcal_per_mol": 112.7}
{"bond": "C-H", "radicals_formed": "CSc1ccc2c[c]c(C3CC3)nc2c1 + hydrogen atom, [H]", "bond_dissociation_enthalpy_kcal_per_mol": 113.1}
{"bond": "C-H", "radicals_formed": "CSc1[c]cc2ccc(C3CC3)nc2c1 + hydrogen atom, [H]", "bond_dissociation_enthalpy_kcal_per_mol": 113.7}
{"bond": "C-H", "radicals_formed": "CSc1[c]c2nc(C3CC3)ccc2cc1 + hydrogen atom, [H]", "bond_dissociation_enthalpy_kcal_per_mol": 114.4}

## CSc1ccc2ccc(C=O)nc2c1

{"bond": "C-S", "radicals_formed": "methyl radical, [CH3] + O=Cc1ccc2ccc([S])cc2n1", "bond_dissociation_enthalpy_kcal_per_mol": 69.3}
{"bond": "C-S", "radicals_formed": "C[S] + O=Cc1ccc2cc[c]cc2n1", "bond_dissociation_enthalpy_kcal_per_mol": 87.8}
{"bond": "C-C", "radicals_formed": "CSc1ccc2cc[c]nc2c1 + formyl radical, [CH]=O", "bond_dissociation_enthalpy_kcal_per_mol": 93.2}
{"bond": "C-H", "radicals_formed": "CSc1ccc2ccc([C]=O)nc2c1 + hydrogen atom, [H]", "bond_dissociation_enthalpy_kcal_per_mol": 93.4}
{"bond": "C-H", "radicals_formed": "[CH2]Sc1ccc2ccc(C=O)nc2c1 + hydrogen atom, [H]", "bond_dissociation_enthalpy_kcal_per_mol": 94.8}
{"bond": "C-H", "radicals_formed": "CSc1ccc2[c]cc(C=O)nc2c1 + hydrogen atom, [H]", "bond_dissociation_enthalpy_kcal_per_mol": 112.6}
{"bond": "C-H", "radicals_formed": "CSc1c[c]c2ccc(C=O)nc2c1 + hydrogen atom, [H]", "bond_dissociation_enthalpy_kcal_per_mol": 113.1}
{"bond": "C-H", "radicals_formed": "CSc1[c]cc2ccc(C=O)nc2c1 + hydrogen atom, [H]", "bond_dissociation_enthalpy_kcal_per_mol": 113.7}
{"bond": "C-H", "radicals_formed": "CSc1[c]c2nc(C=O)ccc2cc1 + hydrogen atom, [H]", "bond_dissociation_enthalpy_kcal_per_mol": 114.7}
{"bond": "C-H", "radicals_formed": "CSc1ccc2c[c]c(C=O)nc2c1 + hydrogen atom, [H]", "bond_dissociation_enthalpy_kcal_per_mol": 115.4}

## CSc1ccc2ccc(CN)cc2n1

{"bond": "C-N", "radicals_formed": "[CH2]c1ccc2ccc(SC)nc2c1 + amino radical, [NH2]", "bond_dissociation_enthalpy_kcal_per_mol": 72.8}
{"bond": "C-S", "radicals_formed": "methyl radical, [CH3] + NCc1ccc2ccc([S])nc2c1", "bond_dissociation_enthalpy_kcal_per_mol": 74.8}
{"bond": "C-H", "radicals_formed": "CSc1ccc2ccc([CH]N)cc2n1 + hydrogen atom, [H]", "bond_dissociation_enthalpy_kcal_per_mol": 78.5}
{"bond": "C-S", "radicals_formed": "C[S] + NCc1ccc2cc[c]nc2c1", "bond_dissociation_enthalpy_kcal_per_mol": 84.5}
{"bond": "C-H", "radicals_formed": "[CH2]Sc1ccc2ccc(CN)cc2n1 + hydrogen atom, [H]", "bond_dissociation_enthalpy_kcal_per_mol": 94.5}
{"bond": "C-C", "radicals_formed": "CSc1ccc2cc[c]cc2n1 + [CH2]N", "bond_dissociation_enthalpy_kcal_per_mol": 95.7}
{"bond": "N-H", "radicals_formed": "CSc1ccc2ccc(C[NH])cc2n1 + hydrogen atom, [H]", "bond_dissociation_enthalpy_kcal_per_mol": 100.3}
{"bond": "C-H", "radicals_formed": "CSc1c[c]c2ccc(CN)cc2n1 + hydrogen atom, [H]", "bond_dissociation_enthalpy_kcal_per_mol": 112.4}
{"bond": "C-H", "radicals_formed": "CSc1ccc2[c]cc(CN)cc2n1 + hydrogen atom, [H]", "bond_dissociation_enthalpy_kcal_per_mol": 112.6}
{"bond": "C-H", "radicals_formed": "CSc1ccc2c[c]c(CN)cc2n1 + hydrogen atom, [H]", "bond_dissociation_enthalpy_kcal_per_mol": 113.0}
{"bond": "C-H", "radicals_formed": "CSc1[c]cc2ccc(CN)cc2n1 + hydrogen atom, [H]", "bond_dissociation_enthalpy_kcal_per_mol": 113.6}
{"bond": "C-H", "radicals_formed": "CSc1ccc2ccc(CN)[c]c2n1 + hydrogen atom, [H]", "bond_dissociation_enthalpy_kcal_per_mol": 114.7}

## CSc1ccc2ccc(CN)nc2c1

{"bond": "C-S", "radicals_formed": "methyl radical, [CH3] + NCc1ccc2ccc([S])cc2n1", "bond_dissociation_enthalpy_kcal_per_mol": 68.5}
{"bond": "C-N", "radicals_formed": "[CH2]c1ccc2ccc(SC)cc2n1 + amino radical, [NH2]", "bond_dissociation_enthalpy_kcal_per_mol": 74.7}
{"bond": "C-H", "radicals_formed": "CSc1ccc2ccc([CH]N)nc2c1 + hydrogen atom, [H]", "bond_dissociation_enthalpy_kcal_per_mol": 75.3}
{"bond": "C-S", "radicals_formed": "C[S] + NCc1ccc2cc[c]cc2n1", "bond_dissociation_enthalpy_kcal_per_mol": 87.4}
{"bond": "C-C", "radicals_formed": "CSc1ccc2cc[c]nc2c1 + [CH2]N", "bond_dissociation_enthalpy_kcal_per_mol": 91.5}
{"bond": "C-H", "radicals_formed": "[CH2]Sc1ccc2ccc(CN)nc2c1 + hydrogen atom, [H]", "bond_dissociation_enthalpy_kcal_per_mol": 94.5}
{"bond": "N-H", "radicals_formed": "CSc1ccc2ccc(C[NH])nc2c1 + hydrogen atom, [H]", "bond_dissociation_enthalpy_kcal_per_mol": 99.7}
{"bond": "C-H", "radicals_formed": "CSc1ccc2[c]cc(CN)nc2c1 + hydrogen atom, [H]", "bond_dissociation_enthalpy_kcal_per_mol": 112.2}
{"bond": "C-H", "radicals_formed": "CSc1c[c]c2ccc(CN)nc2c1 + hydrogen atom, [H]", "bond_dissociation_enthalpy_kcal_per_mol": 112.8}
{"bond": "C-H", "radicals_formed": "CSc1ccc2c[c]c(CN)nc2c1 + hydrogen atom, [H]", "bond_dissociation_enthalpy_kcal_per_mol": 113.0}
{"bond": "C-H", "radicals_formed": "CSc1[c]cc2ccc(CN)nc2c1 + hydrogen atom, [H]", "bond_dissociation_enthalpy_kcal_per_mol": 113.7}
{"bond": "C-H", "radicals_formed": "CSc1[c]c2nc(CN)ccc2cc1 + hydrogen atom, [H]", "bond_dissociation_enthalpy_kcal_per_mol": 114.4}

## CSc1ccc2ccc(CO)cc2n1

{"bond": "C-S", "radicals_formed": "methyl radical, [CH3] + OCc1ccc2ccc([S])nc2c1", "bond_dissociation_enthalpy_kcal_per_mol": 75.1}
{"bond": "C-O", "radicals_formed": "[CH2]c1ccc2ccc(SC)nc2c1 + hydroxyl radical, [OH]", "bond_dissociation_enthalpy_kcal_per_mol": 80.9}
{"bond": "C-H", "radicals_formed": "CSc1ccc2ccc([CH]O)cc2n1 + hydrogen atom, [H]", "bond_dissociation_enthalpy_kcal_per_mol": 82.6}
{"bond": "C-S", "radicals_formed": "C[S] + OCc1ccc2cc[c]nc2c1", "bond_dissociation_enthalpy_kcal_per_mol": 84.7}
{"bond": "C-H", "radicals_formed": "[CH2]Sc1ccc2ccc(CO)cc2n1 + hydrogen atom, [H]", "bond_dissociation_enthalpy_kcal_per_mol": 94.6}
{"bond": "C-C", "radicals_formed": "CSc1ccc2cc[c]cc2n1 + [CH2]O", "bond_dissociation_enthalpy_kcal_per_mol": 99.6}
{"bond": "O-H", "radicals_formed": "CSc1ccc2ccc(C[O])cc2n1 + hydrogen atom, [H]", "bond_dissociation_enthalpy_kcal_per_mol": 105.4}
{"bond": "C-H", "radicals_formed": "CSc1c[c]c2ccc(CO)cc2n1 + hydrogen atom, [H]", "bond_dissociation_enthalpy_kcal_per_mol": 112.5}
{"bond": "C-H", "radicals_formed": "CSc1ccc2[c]cc(CO)cc2n1 + hydrogen atom, [H]", "bond_dissociation_enthalpy_kcal_per_mol": 112.7}
{"bond": "C-H", "radicals_formed": "CSc1[c]cc2ccc(CO)cc2n1 + hydrogen atom, [H]", "bond_dissociation_enthalpy_kcal_per_mol": 113.6}
{"bond": "C-H", "radicals_formed": "CSc1ccc2c[c]c(CO)cc2n1 + hydrogen atom, [H]", "bond_dissociation_enthalpy_kcal_per_mol": 113.9}
{"bond": "C-H", "radicals_formed": "CSc1ccc2ccc(CO)[c]c2n1 + hydrogen atom, [H]", "bond_dissociation_enthalpy_kcal_per_mol": 114.8}